A distorted molecule, calculated positions (Å) and forces (kJ/mol/Å, ±0.9). Atoms in the order of the SMILES, hydrogens last

**CP(C)/C=C/[C@@H]1C[C@H]1O**

Energy above the relaxed shape: 51.9 kJ/mol

atom x y z Fx Fy Fz
C1 -2.020 1.628 1.477 0.3 2.7 -0.6
P2 -0.195 1.513 1.683 -0.1 1.4 0.3
C3 0.261 3.104 0.878 0.3 -0.5 0.3
C4 0.182 0.380 0.323 12.7 -10.6 29.4
C5 0.904 -0.732 0.519 115.2 -58.1 312.5
C6 1.220 -1.760 -0.491 4.0 -4.2 18.3
C7 0.994 -1.521 -1.970 -3.8 3.3 3.2
C8 0.086 -2.434 -1.241 0.4 -0.2 -0.6
O9 0.189 -3.784 -1.573 0.1 0.5 0.3
H10 -2.401 2.433 2.105 -0.2 -0.2 0.1
H11 -2.482 0.698 1.798 -0.7 -1.7 0.3
H12 -2.300 1.828 0.441 -0.4 0.1 -0.3
H13 -0.079 3.932 1.500 -0.2 0.0 0.1
H14 1.344 3.168 0.788 -0.1 -0.1 0.2
H15 -0.185 3.200 -0.113 -0.8 0.7 -1.0
H16 -0.195 0.620 -0.670 2.6 -3.8 -1.3
H17 1.342 -0.967 1.723 -133.8 72.3 -359.1
H18 2.043 -2.418 -0.256 1.8 -1.6 -0.7
H19 0.623 -0.556 -2.279 -0.6 0.6 -1.1
H20 1.697 -1.992 -2.638 2.7 -0.6 -1.2
H21 -0.910 -2.078 -1.003 0.7 0.3 0.3
H22 -0.046 -4.301 -0.800 -0.3 -0.3 0.6